## Deprotonation enthalpies (calculated, gas phase, 298.15 K, ±0.02 eV)

### O=C(O)N1CCC(F)CC1

| ion formed | atom | deprotonation enthalpy (eV) |
| --- | --- | --- |
| O=C([O-])N1CCC(F)CC1 | O | 14.789 |

### CSc1coc(C(C)=O)n1

| ion formed | atom | deprotonation enthalpy (eV) |
| --- | --- | --- |
| [CH2-]C(=O)c1nc(SC)co1 | C | 15.459 |

### C#CC1CCCC(O)N1

| ion formed | atom | deprotonation enthalpy (eV) |
| --- | --- | --- |
| C#CC1CCCC([O-])N1 | O | 15.838 |
| [C-]#CC1CCCC(O)N1 | C | 16.163 |
| C#CC1CCCC(O)[N-]1 | N | 16.302 |

### COC(=O)c1cccc2cc(OC)[nH]c12

| ion formed | atom | deprotonation enthalpy (eV) |
| --- | --- | --- |
| COC(=O)c1cccc2cc(OC)[n-]c12 | N | 15.026 |

### CSCC#N

| ion formed | atom | deprotonation enthalpy (eV) |
| --- | --- | --- |
| CS[CH-]C#N | C | 15.517 |

### NCCCc1ccc(Cl)cc1

| ion formed | atom | deprotonation enthalpy (eV) |
| --- | --- | --- |
| [NH-]CCCc1ccc(Cl)cc1 | N | 16.774 |